Distorted molecules: computed positions (Å), displacements from the relaxed shape (Å), forces (eV/Å, ±0.009) and work on the way back, half of force times distance (eV); atoms in the order of the SMILES, hydrogens last

C=C[C@H](C[C@H](C=C)NC(C)=O)[N+](=O)[O-]

28
positions, displacements, forces, work
C -1.098 2.824 -0.619 0.000 0.000 0.000 0.035 -0.020 -0.015 0.000
C -0.997 2.271 0.587 0.000 0.000 0.000 -0.073 -0.070 0.038 0.000
C 0.093 1.312 0.949 0.000 0.000 0.000 0.285 -0.140 0.155 0.000
C -0.427 -0.104 1.193 0.000 0.000 0.000 2.315 -1.738 1.877 0.000
C -0.627 -0.840 -0.127 0.000 0.000 0.000 0.301 -0.226 0.209 0.000
C -1.388 -2.130 0.000 0.000 0.000 0.000 -0.041 -0.040 0.011 0.000
C -1.802 -2.690 1.135 0.000 0.000 0.000 -0.004 0.013 -0.001 0.000
N 0.653 -1.132 -0.762 0.000 0.000 0.000 -0.043 0.039 -0.089 0.000
C 1.147 -0.424 -1.813 0.000 0.000 0.000 -0.026 -0.016 0.017 0.000
C 2.477 -0.893 -2.345 0.000 0.000 0.000 0.008 0.021 0.008 0.000
O 0.567 0.543 -2.279 0.000 0.000 0.000 0.004 0.007 -0.001 0.000
N 0.747 1.776 2.227 0.000 0.000 0.000 0.048 0.024 -0.001 0.000
O 1.949 1.991 2.202 0.000 0.000 0.000 -0.052 -0.016 -0.010 0.000
O 0.032 1.882 3.211 0.000 0.000 0.000 -0.024 0.011 0.002 0.000
H -0.381 2.605 -1.399 0.000 0.000 0.000 -0.018 -0.001 0.006 0.000
H -1.919 3.487 -0.851 0.000 0.000 0.000 0.000 0.014 0.000 0.000
H -1.726 2.466 1.364 0.000 0.000 0.000 0.004 0.006 0.000 0.000
H 0.889 1.322 0.211 0.000 0.000 0.000 -0.016 -0.008 0.006 0.000
H -1.367 -0.042 1.740 0.000 0.000 0.000 0.158 -0.149 0.203 0.000
H 0.495 -0.826 1.997 0.213 -0.167 0.185 -2.856 2.221 -2.468 0.718
H -1.151 -0.184 -0.825 0.000 0.000 0.000 -0.013 0.071 0.034 0.000
H -1.579 -2.632 -0.943 0.000 0.000 0.000 0.006 0.015 0.006 0.000
H -2.334 -3.630 1.123 0.000 0.000 0.000 0.000 0.001 -0.011 0.000
H -1.635 -2.233 2.100 0.000 0.000 0.000 0.013 -0.001 -0.009 0.000
H 1.167 -1.930 -0.434 0.000 0.000 0.000 0.000 -0.003 0.038 0.000
H 3.239 -0.176 -2.044 0.000 0.000 0.000 -0.007 -0.007 -0.006 0.000
H 2.432 -0.899 -3.430 0.000 0.000 0.000 -0.001 -0.002 0.001 0.000
H 2.758 -1.879 -1.983 0.000 0.000 0.000 0.000 -0.005 0.003 0.000

Sum of the work: 0.718 eV. Energy above the relaxed shape: 0.975 eV

C#C[C@@H](Cc1ccccc1)C(=O)O

23
positions, displacements, forces, work
C 1.576 2.621 3.203 -0.009 0.186 0.024 -0.795 -3.838 -3.956 0.401
C 1.303 1.824 2.207 0.078 -0.058 0.035 1.317 5.434 5.727 0.006
C 0.846 1.244 0.974 0.085 0.045 0.010 -3.969 -0.345 1.130 0.171
C 0.126 -0.127 1.361 0.006 0.034 0.073 -0.094 2.900 -8.735 0.270
C -0.179 -0.998 0.085 0.017 -0.063 0.048 1.815 0.636 -2.419 0.063
C 0.871 -1.718 -0.696 0.066 -0.050 -0.093 -2.620 1.553 3.024 0.266
C 0.549 -2.436 -1.827 0.009 -0.079 -0.047 -0.294 0.661 -0.637 0.012
C -0.756 -2.319 -2.282 -0.021 0.002 0.053 -0.808 1.963 1.777 -0.058
C -1.789 -1.442 -1.630 -0.050 0.152 0.076 0.249 -6.171 -7.302 0.753
C -1.417 -0.828 -0.577 0.053 0.076 -0.050 -0.806 3.225 6.740 0.067
C -0.233 2.201 0.166 0.008 0.099 -0.092 -6.252 -9.620 12.280 1.066
O -1.450 2.097 0.542 -0.035 -0.054 0.039 3.735 1.376 -1.834 0.138
O 0.268 2.790 -0.698 -0.084 -0.070 -0.018 4.742 5.870 -7.893 0.334
H 1.966 3.061 4.138 0.060 0.135 0.074 -0.546 -0.541 -1.187 0.097
H 1.683 1.116 0.400 0.075 0.060 0.108 1.944 -0.706 -1.911 0.051
H -0.716 0.006 1.844 0.066 -0.010 -0.027 -4.080 1.098 2.463 0.173
H 0.693 -0.733 1.791 -0.127 -0.015 -0.119 5.359 -4.360 4.633 0.583
H 1.825 -1.758 -0.256 0.028 -0.050 -0.087 1.195 -0.062 0.365 -0.002
H 1.328 -2.946 -2.434 0.003 -0.021 -0.174 -0.785 0.227 0.681 0.063
H -0.917 -2.837 -3.156 0.027 0.021 0.093 -1.127 -0.985 -1.867 0.112
H -2.820 -1.567 -2.083 -0.087 -0.002 0.047 1.354 0.811 0.832 0.040
H -2.240 -0.270 -0.025 0.009 0.062 0.018 1.388 -0.387 -0.566 0.011
H -0.399 3.376 -1.012 -0.060 -0.042 0.047 -0.922 1.261 -1.344 0.030

Sum of the work: 4.648 eV. Energy above the relaxed shape: 4.395 eV

CC#CNC(=S)NS

14
positions, displacements, forces, work
C 1.379 2.776 -1.390 0.011 0.000 -0.035 0.288 0.689 0.547 0.008
C 0.832 1.522 -0.902 -0.006 0.021 -0.016 -0.672 -1.869 0.679 0.023
C 0.376 0.472 -0.475 0.000 0.005 0.003 0.332 0.659 -0.395 -0.001
N -0.132 -0.730 -0.022 -0.008 -0.021 0.015 0.986 1.916 -0.947 0.031
C -1.065 -0.782 0.931 0.004 0.019 -0.005 -0.712 -1.312 0.882 0.016
S -1.730 0.450 1.767 -0.004 -0.023 0.026 -0.071 0.509 0.068 0.005
N -1.453 -2.087 1.233 0.011 0.002 0.013 -0.473 0.286 0.412 0.000
S -0.928 -3.486 0.500 -0.035 0.013 -0.005 0.409 -0.422 -0.087 0.010
H 0.905 3.610 -0.832 0.007 0.019 -0.023 0.322 -0.426 -0.317 -0.001
H 2.478 2.832 -1.213 0.035 -0.004 -0.017 -0.792 -0.035 -0.262 0.012
H 1.147 2.918 -2.445 -0.021 0.002 -0.029 0.179 -0.019 0.018 0.002
H 0.139 -1.568 -0.500 -0.041 -0.004 -0.021 0.061 -0.365 -0.087 0.000
H -2.162 -2.180 1.956 -0.006 -0.028 0.007 0.366 0.311 -0.346 0.007
H 0.144 -3.776 1.284 -0.016 -0.033 -0.024 -0.221 0.079 -0.166 -0.002

Sum of the work: 0.108 eV. Energy above the relaxed shape: 0.111 eV

C=C[C@@H]1C(=O)NC(=O)[C@H]1c1ccc(OC)cc1

30
positions, displacements, forces, work
C -0.277 3.070 -1.141 0.016 0.030 -0.012 -3.307 -1.713 -4.304 0.026
C -1.130 2.268 -1.943 -0.092 -0.011 -0.016 4.253 0.980 6.200 0.251
C -1.571 0.905 -1.519 -0.020 -0.013 0.054 1.055 0.817 0.208 0.010
C -2.902 0.711 -1.989 0.083 0.004 0.051 -5.697 0.345 -3.966 0.337
O -3.434 1.125 -3.051 0.053 0.033 0.014 1.755 -0.780 2.520 -0.051
N -3.625 -0.099 -1.129 -0.014 -0.038 -0.050 3.234 0.517 1.946 0.081
C -2.890 -0.305 0.046 -0.042 -0.008 -0.007 0.435 -1.094 1.143 0.009
O -3.183 -0.995 1.004 0.013 -0.011 0.026 -0.512 0.536 -1.068 0.020
C -1.584 0.478 -0.052 -0.020 -0.047 0.041 0.326 1.693 -0.707 0.058
C -0.297 -0.120 0.456 0.030 0.023 -0.001 -0.341 0.138 -2.775 0.002
C 0.867 -0.237 -0.327 0.024 0.008 -0.044 -2.078 0.342 2.444 0.077
C 1.974 -0.802 0.319 -0.017 0.041 0.079 3.175 1.254 -7.550 0.300
C 2.032 -1.282 1.502 0.062 0.062 -0.034 -2.698 -2.181 7.346 0.276
O 3.088 -1.937 2.158 0.065 0.008 0.011 -2.126 1.070 -0.304 0.066
C 4.253 -2.111 1.412 0.041 -0.037 0.020 -0.682 -0.322 -0.615 0.014
C 0.717 -1.172 2.324 -0.088 0.063 0.025 5.261 -1.018 -2.320 0.293
C -0.348 -0.628 1.719 -0.025 0.012 -0.049 -0.969 -0.212 3.241 0.069
H 0.021 2.720 -0.229 0.014 0.004 -0.089 0.834 -0.491 2.279 0.097
H 0.024 4.021 -1.542 -0.022 0.009 -0.088 0.183 0.130 0.197 0.010
H -1.298 2.589 -2.863 0.012 -0.036 0.055 -1.222 1.093 -3.885 0.134
H -1.093 0.151 -2.117 -0.108 -0.016 0.021 1.002 -0.490 -0.278 0.053
H -4.554 -0.374 -1.166 -0.005 0.038 0.016 -1.869 -0.402 -0.606 0.008
H -1.744 1.413 0.534 0.022 -0.017 0.042 -0.172 -0.502 -0.194 0.002
H 0.912 0.193 -1.301 0.017 0.035 -0.016 0.228 -0.013 -0.455 -0.005
H 2.860 -0.900 -0.418 -0.018 0.000 -0.048 -1.119 0.143 1.538 0.027
H 4.028 -2.676 0.508 -0.017 -0.006 0.015 0.296 -0.265 -0.001 0.002
H 4.662 -1.180 1.133 0.052 -0.083 0.022 0.541 1.234 -0.443 0.042
H 4.942 -2.591 2.057 0.020 -0.009 0.022 0.586 -0.721 0.399 -0.013
H 0.831 -1.625 3.271 0.023 0.001 -0.035 -0.587 -0.127 1.008 0.024
H -1.226 -0.546 2.385 -0.006 0.028 0.019 0.217 0.045 -0.997 0.009

Sum of the work: 2.226 eV. Energy above the relaxed shape: 2.246 eV